Calculated positions (Å), a relaxed molecule. Atoms in no particular order

{"atoms": ["H", "H", "C", "H", "H", "C", "H", "C", "H", "C", "C", "H", "H", "H", "C", "H", "C", "C", "C", "H", "C", "C", "H"],
 "positions": [[0.071, 3.244, 0.966], [2.341, 2.956, 2.078], [1.655, 2.106, 2.032], [-1.331, -0.094, 0.848], [0.937, 0.884, -2.025], [-0.702, -1.187, -2.292], [-0.085, -0.956, -3.151], [-1.585, -2.261, -2.339], [-2.897, -2.0, 0.77], [-2.283, -1.773, -0.09], [-0.601, -0.396, -1.147], [3.126, 0.691, 2.734], [1.764, -0.048, 1.888], [-3.064, -3.392, -1.271], [2.436, 0.81, 1.901], [3.008, 0.792, 0.974], [0.345, 0.731, -1.128], [-2.377, -2.558, -1.237], [0.677, 2.345, 0.91], [1.102, 2.119, 2.974], [-1.403, -0.703, -0.044], [0.516, 1.551, -0.115], [-1.651, -2.862, -3.234]]}

SMILES: CCC=C=Cc1ccccc1